## Electron affinities of radicals (computed, gas phase, 298.15 K, ±0.6 kcal/mol)

radical: anion, electron affinity (kcal/mol)
[CH2]C(=O)NC1CCCC(C(=O)O)C1: [CH2-]C(=O)NC1CCCC(C(=O)O)C1, 39.2
O=C([CH]S)OCCO: O=C([CH-]S)OCCO, 45.6
[CH2]C(=O)OCN=CCC: [CH2-]C(=O)OCN=CCC, 46.6
CC(=O)NC1CCC[C](C(=O)O)C1: CC(=O)NC1CCC[C-](C(=O)O)C1, 49.1
COc1ccc(CC(=O)[CH]CO)cc1: COc1ccc(CC(=O)[CH-]CO)cc1, 53.0
COc1ccc([CH]C(=O)CCO)cc1: COc1ccc([CH-]C(=O)CCO)cc1, 53.0
[O]CCOC(=O)CS: O=C(CS)OCC[O-], 53.3
COc1ccc(CC(=O)CC[O])cc1: COc1ccc(CC(=O)CC[O-])cc1, 59.1
O=C(C[S])OCCO: O=C(C[S-])OCCO, 60.6
CC(=O)[N]C1CCCC(C(=O)O)C1: CC(=O)[N-]C1CCCC(C(=O)O)C1, 75.4
CC(=O)NC1CCCC(C([O])=O)C1: CC(=O)NC1CCCC(C(=O)[O-])C1, 83.5